Calculated deprotonation enthalpies (gas phase, 298.15 K, ±2 kJ/mol):

**O=P(O)(O)c1ccc(C(F)(F)F)o1**

ion formed: atom, deprotonation enthalpy (kJ/mol)
O=P([O-])(O)c1ccc(C(F)(F)F)o1: O, 1332.6

**NC1c2nnoc2NC([N+](=O)[O-])C1C(=O)O**

NC1c2nnoc2NC([N+](=O)[O-])C1C(=O)[O-]: O, 1352.8
NC1c2nnoc2[N-]C([N+](=O)[O-])C1C(=O)O: N, 1353.9

**C=CC1CN(S(C)(=O)=O)CCO1**

C=CC1CN(S([CH2-])(=O)=O)CCO1: C, 1516.4

**O=C(O)N(C(F)F)[N+](=O)[O-]**

O=C([O-])N(C(F)F)[N+](=O)[O-]: O, 1313.9

**NC(=O)CNC(=O)NCO**

NC(=O)C[N-]C(=O)NCO: N, 1433.5
NC(=O)CNC(=O)[N-]CO: N, 1441.1
[NH-]C(=O)CNC(=O)NCO: N, 1451.5
NC(=O)CNC(=O)NC[O-]: O, 1456.7
NC(=O)[CH-]NC(=O)NCO: C, 1497.0

**O=C1OC(Br)CC1Cc1ccccc1**

O=C1OC(Br)C[C-]1Cc1ccccc1: C, 1470.1

**COC(=O)Cc1ccccc1**

COC(=O)[CH-]c1ccccc1: C, 1475.5

**CSN1CCC(S)C1**

CSN1CCC([S-])C1: S, 1439.3

**CC(=O)Nc1cccc(C(=O)NCN(C)C)c1**

CC(=O)[N-]c1cccc(C(=O)NCN(C)C)c1: N, 1426.4
CC(=O)Nc1cccc(C(=O)[N-]CN(C)C)c1: N, 1457.8
[CH2-]C(=O)Nc1cccc(C(=O)NCN(C)C)c1: C, 1507.1

**O=C(NCBr)NC[N+](=O)[O-]**

O=C([N-]C[N+](=O)[O-])NCBr: N, 1392.6
O=C(N[CH-][N+](=O)[O-])NCBr: C, 1409.3